**Calculated geometry (isolated molecules, Å, at the energy minimum)**

33
C9H17NO4S2
O 0.812 4.061 -0.128
O 1.518 2.491 -1.920
N -2.212 -0.663 0.462
H 1.877 1.050 0.449
H 2.129 -2.005 1.093
H 0.386 0.196 -1.584
C 0.167 -1.161 0.900
C -0.871 3.513 -2.022
H -1.696 3.784 -1.369
C -0.482 0.445 -0.971
H 0.456 -5.312 -0.043
O -2.848 0.367 0.288
C 0.936 1.264 0.961
H -1.149 2.724 -2.713
C -0.849 -0.799 -0.183
H -0.969 -1.649 -0.854
H -0.415 0.324 2.345
H -1.298 0.694 -1.647
S 0.502 2.996 -1.038
H -1.018 2.012 0.427
C 0.478 0.057 1.774
C 0.498 -4.339 0.441
S 1.202 -3.196 -0.761
H 1.245 -0.210 2.503
H -0.521 4.386 -2.569
H -0.507 -4.049 0.737
H -0.288 -1.929 1.523
O -2.604 -1.618 1.112
C 1.441 -1.746 0.286
H 1.951 -1.024 -0.353
C -0.127 1.629 -0.074
H 1.114 2.116 1.613
H 1.141 -4.410 1.316

Structure: CSC[C@H]1CC[C@@H](S(C)(=O)=O)C[C@@H]1[N+](=O)[O-]

42
C15H19F3N2O2S
S -0.148 -4.719 -1.397
C -0.328 5.257 1.253
F 0.192 -2.760 2.748
H -1.407 -1.767 2.091
C -0.572 3.882 -0.710
H 1.384 -3.306 -2.639
H 1.288 -4.962 -3.250
C 1.335 -4.353 -2.350
H 0.124 5.903 -0.746
C -1.152 2.990 1.462
C -1.551 -0.572 -1.111
F -2.095 0.273 1.010
C -1.027 2.834 0.085
H -0.053 6.196 1.711
N 2.256 -0.039 -0.728
H -0.881 4.327 3.105
H 0.297 0.807 1.438
C -0.013 -2.197 -0.235
C 0.148 -3.682 0.054
H 2.225 -4.623 -1.784
C -0.228 5.092 -0.124
H -0.499 3.732 -1.778
H -2.585 -0.396 -1.402
H -0.578 -4.011 0.795
H 0.659 -1.941 -1.064
C 0.400 -1.284 0.931
H -1.534 2.190 2.075
C -0.789 4.206 2.035
H 1.460 -1.435 1.139
O -1.379 1.688 -0.603
H 1.144 -3.893 0.444
C 1.260 0.688 -0.416
H 3.833 0.026 -1.718
H 1.180 1.700 -0.805
C -0.339 -1.621 2.215
C -1.195 0.434 -0.035
N -1.401 -1.911 -0.575
C 0.210 0.194 0.540
H -1.718 -2.594 -1.252
O 3.123 0.657 -1.579
F -0.142 -0.645 3.145
H -0.902 -0.371 -1.975

Structure: CSC[C@H]1NC[C@](F)(Oc2ccccc2)[C@H](/C=N/O)[C@H]1C(F)F

42
C15H19F3N2O2S
H 5.088 -2.544 -0.457
C 4.108 -2.494 -2.366
H 0.567 -1.888 -0.226
C -0.069 -1.005 -0.190
C -1.225 1.174 1.359
N 0.782 3.013 2.087
H 2.956 -2.200 -4.155
S -3.441 -1.258 -1.257
H -0.766 -1.468 1.650
C -4.315 -2.063 0.091
H -3.653 0.860 -0.159
H -0.825 0.938 2.349
C -0.040 1.467 0.430
H -0.415 1.770 -0.550
H -1.624 3.162 2.173
C -2.022 -0.067 0.883
C 3.522 -1.086 -0.493
H -2.222 0.722 -1.150
C 3.114 -1.893 -3.131
H -3.612 -2.413 0.844
H 3.673 -0.752 0.522
F -3.269 2.047 2.145
H -5.049 -1.391 0.533
H 1.593 4.240 3.231
H 4.725 -3.272 -2.793
C 0.781 0.196 0.186
C 2.523 -0.508 -1.265
H 1.540 -0.415 -3.159
H -4.834 -2.917 -0.337
H -0.481 -0.854 -1.189
H -2.739 -0.309 1.667
C 4.310 -2.087 -1.051
O 1.763 3.983 2.322
F -2.412 2.981 0.361
O 1.746 0.527 -0.760
N -1.152 -1.228 0.746
C 0.887 2.548 0.908
C -2.820 0.203 -0.401
H 1.668 2.898 0.241
F 1.413 -0.128 1.388
C -2.092 2.404 1.556
C 2.316 -0.896 -2.582

Structure: CSC[C@H]1NC[C@@](F)(Oc2ccccc2)[C@H](/C=N/O)[C@H]1C(F)F